Conformers, calculated (isolated molecules, atoms numbered as in the SMILES, hydrogens last, ±0.4 kJ/mol)

C#C[C@@H](C)CCOC(C)=O

conformer,shape,relative energy (kJ/mol)
1,C2-C3-C5-C6 60°; C3-C5-C6-O7 63°; C5-C6-O7-C8 -179°; C6-O7-C8-C9 -180°,0.0
2,C2-C3-C5-C6 62°; C3-C5-C6-O7 60°; C5-C6-O7-C8 82°; C6-O7-C8-C9 -180°,0.1
3,C2-C3-C5-C6 62°; C3-C5-C6-O7 179°; C5-C6-O7-C8 -177°; C6-O7-C8-C9 -180°,3.5
4,C2-C3-C5-C6 178°; C3-C5-C6-O7 -59°; C5-C6-O7-C8 180°; C6-O7-C8-C9 -180°,3.7
5,C2-C3-C5-C6 60°; C3-C5-C6-O7 174°; C5-C6-O7-C8 83°; C6-O7-C8-C9 -179°,4.4

C#CCNC(=O)OCC(C)=O

conformer,shape,relative energy (kJ/mol)
1,C2-C3-N4-C5 -89°; C3-N4-C5-O6 -15°; N4-C5-O7-C8 177°; C5-O7-C8-C9 84°; O7-C8-C9-C10 -5°,0.0
2,C2-C3-N4-C5 -169°; C3-N4-C5-O6 10°; N4-C5-O7-C8 173°; C5-O7-C8-C9 -70°; O7-C8-C9-C10 171°,0.2
3,C2-C3-N4-C5 115°; C3-N4-C5-O6 4°; N4-C5-O7-C8 -171°; C5-O7-C8-C9 71°; O7-C8-C9-C10 -173°,0.9
4,C2-C3-N4-C5 95°; C3-N4-C5-O6 14°; N4-C5-O7-C8 175°; C5-O7-C8-C9 -71°; O7-C8-C9-C10 170°,1.0
5,C2-C3-N4-C5 104°; C3-N4-C5-O6 13°; N4-C5-O7-C8 175°; C5-O7-C8-C9 -71°; O7-C8-C9-C10 171°,1.1

CCc1cc(C)cc(C(C)(C)C)c1

conformer,shape,relative energy (kJ/mol)
1,C1-C2-C3-C4 84°; C7-C8-C9-C10 0°,0.0
2,C1-C2-C3-C4 91°; C7-C8-C9-C10 0°,0.1
3,C1-C2-C3-C4 136°; C7-C8-C9-C10 1°,3.2
4,C1-C2-C3-C4 -177°; C7-C8-C9-C10 -179°,4.1
5,C1-C2-C3-C4 -23°; C7-C8-C9-C10 2°,4.2

CC(=O)/C=C/C=C\[Si](C)(C)C

conformer,shape,relative energy (kJ/mol)
1,C1-C2-C4-C5 0°; C4-C5-C6-C7 -180°; C6-C7-Si8-C9 61°,0.0
2,C1-C2-C4-C5 179°; C4-C5-C6-C7 179°; C6-C7-Si8-C9 -180°,0.8
3,C1-C2-C4-C5 -3°; C4-C5-C6-C7 41°; C6-C7-Si8-C9 148°,15.4
4,C1-C2-C4-C5 179°; C4-C5-C6-C7 43°; C6-C7-Si8-C9 151°,17.9

CC(=O)/C=C\C=C/[Si](C)(C)C

conformer,shape,relative energy (kJ/mol)
1,C1-C2-C4-C5 -179°; C4-C5-C6-C7 178°; C6-C7-Si8-C9 63°,0.0
2,C1-C2-C4-C5 1°; C4-C5-C6-C7 179°; C6-C7-Si8-C9 62°,6.7
3,C1-C2-C4-C5 19°; C4-C5-C6-C7 79°; C6-C7-Si8-C9 160°,19.6

CC(=O)/C=C\C=C\[Si](C)(C)C

conformer,shape,relative energy (kJ/mol)
1,C1-C2-C4-C5 180°; C4-C5-C6-C7 -180°; C6-C7-Si8-C9 -119°,0.0
2,C1-C2-C4-C5 180°; C4-C5-C6-C7 178°; C6-C7-Si8-C9 115°,0.1
3,C1-C2-C4-C5 -1°; C4-C5-C6-C7 -180°; C6-C7-Si8-C9 1°,7.4
4,C1-C2-C4-C5 40°; C4-C5-C6-C7 41°; C6-C7-Si8-C9 -123°,22.1
5,C1-C2-C4-C5 155°; C4-C5-C6-C7 -45°; C6-C7-Si8-C9 127°,28.2